## Bond lengths and angles (computed, gas phase, atoms numbered as in the SMILES, hydrogens last)

### CCN[C@@]1(CO)CCS[C@@H](C(F)(F)F)[C@H](O)[C@H]1NC(C)=O

bond: length (Å)
C1-C2: 1.517
C2-N3: 1.463
N3-C4: 1.470
C4-C5: 1.540
C5-O6: 1.410
C4-C7: 1.532
C7-C8: 1.522
C8-S9: 1.818
S9-C10: 1.805
C10-C11: 1.521
C11-F12: 1.333
C11-F13: 1.337
C11-F14: 1.341
C10-C15: 1.553
C15-O16: 1.420
C15-C17: 1.542
C17-N18: 1.453
N18-C19: 1.354
C19-C20: 1.506
C19=O21: 1.226
C17-C4: 1.548
C1-H22: 1.091
C1-H23: 1.088
C1-H24: 1.089
C2-H25: 1.089
C2-H26: 1.097
N3-H27: 1.014
C5-H28: 1.095
C5-H29: 1.091
O6-H30: 0.968
C7-H31: 1.089
C7-H32: 1.093
C8-H33: 1.088
C8-H34: 1.088
C10-H35: 1.092
C15-H36: 1.088
O16-H37: 0.962
C17-H38: 1.088
N18-H39: 1.005
C20-H40: 1.089
C20-H41: 1.086
C20-H42: 1.088

angle: value (degrees)
C1-C2-N3: 109.1
C2-N3-C4: 118.1
N3-C4-C5: 110.7
N3-C4-C7: 107.5
N3-C4-C17: 106.1
C5-C4-C7: 111.3
C5-C4-C17: 109.4
C7-C4-C17: 111.8
C4-C5-O6: 114.1
C4-C7-C8: 119.3
C7-C8-S9: 117.9
C8-S9-C10: 105.4
S9-C10-C11: 112.7
S9-C10-C15: 118.3

### CCN[C@@H]1C[C@@H](Cl)[C@@H](C(N)=O)C1

bond: length (Å)
C1-C2: 1.515
C2-N3: 1.458
N3-C4: 1.461
C4-C5: 1.537
C5-C6: 1.519
C6-Cl7: 1.788
C6-C8: 1.533
C8-C9: 1.520
C9-N10: 1.362
C9=O11: 1.217
C8-C12: 1.533
C12-C4: 1.550
C1-H13: 1.088
C1-H14: 1.091
C1-H15: 1.089
C2-H16: 1.100
C2-H17: 1.091
N3-H18: 1.014
C4-H19: 1.095
C5-H20: 1.088
C5-H21: 1.089
C6-H22: 1.087
C8-H23: 1.090
N10-H24: 1.006
N10-H25: 1.004
C12-H26: 1.090
C12-H27: 1.087

angle: value (degrees)
C1-C2-N3: 110.6
C2-N3-C4: 112.6
N3-C4-C5: 110.3
N3-C4-C12: 110.1
C5-C4-C12: 105.5
C4-C5-C6: 103.7
C5-C6-Cl7: 113.4
C5-C6-C8: 104.2
Cl7-C6-C8: 114.6
C6-C8-C9: 111.9
C6-C8-C12: 100.5
C9-C8-C12: 110.8
C8-C9-N10: 115.3
C8-C9-O11: 122.2

### CCN[C@@H]1C[C@@H](Cl)[C@H](C(N)=O)C1

bond: length (Å)
C1-C2: 1.516
C2-N3: 1.458
N3-C4: 1.458
C4-C5: 1.527
C5-C6: 1.523
C6-Cl7: 1.796
C6-C8: 1.545
C8-C9: 1.523
C9-N10: 1.358
C9=O11: 1.216
C8-C12: 1.535
C12-C4: 1.530
C1-H13: 1.088
C1-H14: 1.089
C1-H15: 1.091
C2-H16: 1.089
C2-H17: 1.100
N3-H18: 1.014
C4-H19: 1.098
C5-H20: 1.091
C5-H21: 1.090
C6-H22: 1.084
C8-H23: 1.091
N10-H24: 1.004
N10-H25: 1.003
C12-H26: 1.090
C12-H27: 1.086

angle: value (degrees)
C1-C2-N3: 109.9
C2-N3-C4: 115.0
N3-C4-C5: 107.8
N3-C4-C12: 110.6
C5-C4-C12: 101.8
C4-C5-C6: 101.7
C5-C6-Cl7: 112.9
C5-C6-C8: 105.2
Cl7-C6-C8: 112.5
C6-C8-C9: 112.0
C6-C8-C12: 105.2
C9-C8-C12: 113.2
C8-C9-N10: 114.0
C8-C9-O11: 123.5

### CCN[C@H]1C[C@@H](Cl)[C@H](C(N)=O)C1

bond: length (Å)
C1-C2: 1.515
C2-N3: 1.459
N3-C4: 1.452
C4-C5: 1.524
C5-C6: 1.516
C6-Cl7: 1.792
C6-C8: 1.543
C8-C9: 1.521
C9-N10: 1.360
C9=O11: 1.216
C8-C12: 1.539
C12-C4: 1.536
C1-H13: 1.091
C1-H14: 1.088
C1-H15: 1.088
C2-H16: 1.091
C2-H17: 1.100
N3-H18: 1.014
C4-H19: 1.102
C5-H20: 1.089
C5-H21: 1.091
C6-H22: 1.089
C8-H23: 1.090
N10-H24: 1.004
N10-H25: 1.004
C12-H26: 1.090
C12-H27: 1.087

angle: value (degrees)
C1-C2-N3: 110.3
C2-N3-C4: 113.0
N3-C4-C5: 112.0
N3-C4-C12: 112.5
C5-C4-C12: 103.3
C4-C5-C6: 101.8
C5-C6-Cl7: 113.0
C5-C6-C8: 104.7
Cl7-C6-C8: 112.8
C6-C8-C9: 110.8
C6-C8-C12: 104.8
C9-C8-C12: 113.8
C8-C9-N10: 114.2
C8-C9-O11: 123.2

### CCN[C@@H]1CCC[C@@H]2C[C@]21NO[C@H](N)O

bond: length (Å)
C1-C2: 1.519
C2-N3: 1.463
N3-C4: 1.454
C4-C5: 1.554
C5-C6: 1.553
C6-C7: 1.555
C7-C8: 1.507
C8-C9: 1.511
C9-C10: 1.513
C10-N11: 1.452
N11-O12: 1.440
O12-C13: 1.414
C13-N14: 1.419
C13-O15: 1.408
C10-C4: 1.516
C10-C8: 1.502
C1-H16: 1.090
C1-H17: 1.088
C1-H18: 1.088
C2-H19: 1.101
C2-H20: 1.091
N3-H21: 1.012
C4-H22: 1.101
C5-H23: 1.093
C5-H24: 1.090
C6-H25: 1.093
C6-H26: 1.091
C7-H27: 1.090
C7-H28: 1.089
C8-H29: 1.087
C9-H30: 1.081
C9-H31: 1.080
N11-H32: 1.015
C13-H33: 1.090
N14-H34: 1.010
N14-H35: 1.013
O15-H36: 0.963

angle: value (degrees)
C1-C2-N3: 112.9
C2-N3-C4: 114.5
N3-C4-C5: 109.0
N3-C4-C10: 116.6
C5-C4-C10: 102.6
C4-C5-C6: 117.4
C5-C6-C7: 116.3
C6-C7-C8: 100.6
C7-C8-C9: 146.0
C7-C8-C10: 111.7
C9-C8-C10: 60.3
C8-C9-C10: 59.5
C9-C10-N11: 111.3
C9-C10-C4: 136.3

### CCN[C@@H]1CCC[C@H]2C[C@@]21NO[C@H](N)O

bond: length (Å)
C1-C2: 1.516
C2-N3: 1.459
N3-C4: 1.455
C4-C5: 1.570
C5-C6: 1.560
C6-C7: 1.574
C7-C8: 1.504
C8-C9: 1.503
C9-C10: 1.516
C10-N11: 1.450
N11-O12: 1.447
O12-C13: 1.434
C13-N14: 1.414
C13-O15: 1.386
C10-C4: 1.513
C10-C8: 1.498
C1-H16: 1.091
C1-H17: 1.089
C1-H18: 1.088
C2-H19: 1.100
C2-H20: 1.090
N3-H21: 1.015
C4-H22: 1.100
C5-H23: 1.091
C5-H24: 1.092
C6-H25: 1.092
C6-H26: 1.090
C7-H27: 1.089
C7-H28: 1.088
C8-H29: 1.085
C9-H30: 1.081
C9-H31: 1.079
N11-H32: 1.014
C13-H33: 1.093
N14-H34: 1.012
N14-H35: 1.010
O15-H36: 0.964

angle: value (degrees)
C1-C2-N3: 110.4
C2-N3-C4: 113.3
N3-C4-C5: 110.1
N3-C4-C10: 111.4
C5-C4-C10: 104.8
C4-C5-C6: 117.3
C5-C6-C7: 115.7
C6-C7-C8: 103.0
C7-C8-C9: 143.1
C7-C8-C10: 111.3
C9-C8-C10: 60.7
C8-C9-C10: 59.5
C9-C10-N11: 109.8
C9-C10-C4: 135.6